# Electron affinities of radicals, calculated (gas phase, 298.15 K, ±0.02 eV)

radical: anion, electron affinity (eV)
- O=C([C]1CCC1)C1CC1: O=C([C-]1CCC1)C1CC1, 1.530
- N[CH]C(=O)NCC(N)=O: N[CH-]C(=O)NCC(N)=O, 1.555
- [NH]CCNC(=O)CS: [NH-]CCNC(=O)CS, 1.566
- NCC(=O)N[CH]C(N)=O: NCC(=O)N[CH-]C(N)=O, 1.585
- NCCNC(=O)[CH]S: NCCNC(=O)[CH-]S, 1.662
- O=C([C]1CC1)C1CCC1: O=C([C-]1CC1)C1CCC1, 1.789
- COc1csc([NH])n1: COc1csc([NH-])n1, 1.897
- NCCNC(=O)C[S]: NCCNC(=O)C[S-], 2.713
- [C]#CCCOOC: [C-]#CCCOOC, 3.021
- C=CC1=N[N]C(F)=C1: C=Cc1cc(F)[n-]n1, 3.035
- NCC[N]C(=O)CS: NCC[N-]C(=O)CS, 3.133
- [NH]C(=O)CNC(=O)CN: [NH-]C(=O)CNC(=O)CN, 3.303
- NCC(=O)[N]CC(N)=O: NCC(=O)[N-]CC(N)=O, 3.413